**Computed tautomers (isolated molecules, 298.15 K, from a machine-learned potential, ±1.5 kJ/mol)**

tautomer A	tautomer B	ΔH (A to B) (kJ/mol)	ΔG (A to B) (kJ/mol)
NCOc1nn[nH]n1	NCOc1nnn[nH]1	-1.6	-2.0